## Bonds broken and formed, computed (isolated molecules, 298.15 K, bond dissociation enthalpies in kJ/mol, from a machine-learned potential, ±2 kJ/mol)

NCC=NC[N+](=O)[O-] + ClCl -> NCl + O=[N+]([O-])CN=CCCl
Broken: N-C in NCC=NC[N+](=O)[O-] 317, Cl-Cl in ClCl 242
Formed: N-Cl in NCl 256, C-Cl in O=[N+]([O-])CN=CCCl 300
ΔH = 559 - 556 = 3 kJ/mol